# Reaction thermochemistry (computed, gas phase, 298.15 K, ±0.5 to 1 kcal/mol)

reaction,type,heat of reaction (kcal/mol),Gibbs energy of reaction (kcal/mol)
CC(C)(C)CC(=O)Nc1cccc(C(F)(F)F)c1 + ClCl (chlorine) -> CC(C)(CCl)CC(=O)Nc1cccc(C(F)(F)F)c1 + Cl (hydrogen chloride),chlorination of a saturated carbon,-31.0,-29.7
CC(C)(C)CC(=O)Nc1cccc(C(F)(F)F)c1 + C (methane) -> CC(C)C (isobutane) + CCC(=O)Nc1cccc(C(F)(F)F)c1,exchange of groups with methane,4.8,1.6
NC=CCC=O + Cl (hydrogen chloride) -> NC(Cl)CCC=O,addition of hydrogen chloride to the C=C bond,-14.7,-4.3
NC=CCC=O + O (water) -> NCC(O)CC=O,addition of water to the C=C bond,-6.8,4.5